Computed vibrations of C[S@](=O)COCC1CC1, C6H12O2S (gas phase, harmonic):

Harmonic vibrations (cm^-1): 48, 71, 93, 160, 196, 204, 264, 266, 325, 349, 367, 504, 510, 649, 703, 788, 824, 847, 902, 917, 927, 958, 972, 995, 1052, 1064, 1092, 1100, 1140, 1145, 1206, 1212, 1228, 1289, 1323, 1333, 1345, 1380, 1441, 1457, 1458, 1470, 1477, 1508, 1520, 3044, 3050, 3054, 3109, 3112, 3140, 3148, 3154, 3166, 3169, 3231, 3244
Zero-point energy: 111.1 kcal/mol
Entropy at 298.15 K (vibrations below 60 cm^-1 counted as 60): 419.5 J/(mol K)
Rotational constants (GHz): 2.640, 0.860, 0.762